**Geometry, calculated (gas phase, Å, at the energy minimum)**

29
C10H16O2S
C -0.38 -3.52 -1.95
C 0.95 3.04 0.71
H 1.11 2.77 2.83
H -3.53 -2.41 1.06
H 0.99 5.11 0.26
H -2.99 -1.19 -0.98
H -0.11 -4.06 -2.85
H 0.26 4.24 2.34
C 1.18 4.10 -0.08
H -0.53 2.67 2.21
H 1.61 1.64 -0.81
H -0.74 -0.06 -0.86
C -2.21 -1.51 -0.30
H -1.34 -3.86 -1.57
C -2.51 -2.17 0.82
H -1.73 -2.48 1.50
H 0.62 0.58 1.89
C 1.02 0.56 0.88
O 0.12 -1.59 0.22
C 1.31 -0.78 0.30
C 0.42 3.20 2.10
H 0.40 -3.61 -1.19
H 1.76 -0.69 -0.69
H 1.57 3.98 -1.08
C -0.82 -1.14 -0.70
S -0.50 -1.79 -2.41
O 0.87 -1.35 -2.78
C 1.22 1.70 0.20
H 1.97 -1.36 0.94
SMILES: C=C[C@@H](OC/C=C/C(=C)C)[S@](C)=O

26
C9H13NO3
O -2.06 -0.77 -0.13
H -0.50 1.89 0.21
C 1.64 -0.40 -0.41
C -2.47 2.16 1.04
C 0.56 0.25 1.73
C 1.93 -1.28 -1.54
H -2.92 2.67 0.20
H 1.51 -3.22 -0.71
N -1.74 0.36 -0.42
C 1.26 -2.62 -1.59
C 2.77 -0.87 -2.50
C -1.28 1.31 0.71
C 0.84 -0.71 0.62
H 1.56 -3.17 -2.48
H 0.17 -2.50 -1.60
H 2.12 0.58 -0.43
H -2.50 1.76 3.10
H -3.82 2.90 2.46
H 0.34 -1.67 0.67
C -2.96 2.27 2.27
H 1.16 1.16 1.62
H 3.24 0.10 -2.45
O -1.79 0.87 -1.53
O -0.83 0.62 1.80
H 0.76 -0.19 2.70
H 3.00 -1.50 -3.35
SMILES: C=C[C@@H](OC/C=C/C(=C)C)[N+](=O)[O-]

26
C9H13NO3
H -2.45 0.01 -0.95
N 0.39 -1.82 -0.71
H -3.28 1.56 -0.83
H -0.71 1.93 -3.19
C -2.49 1.03 -1.35
C -0.79 1.96 0.26
C -0.40 2.11 -2.17
H -0.43 -0.79 0.89
C 0.65 -2.52 1.61
H 1.70 -3.61 3.05
H 1.27 0.63 -0.85
C 1.45 0.79 0.21
C 1.66 -2.72 2.44
O 1.37 -1.80 -1.43
H 0.52 2.64 -2.01
H -2.74 0.97 -2.40
O -0.72 -2.22 -1.01
H -0.16 -3.23 1.51
H 2.42 1.28 0.33
C 0.36 1.59 0.85
C 0.53 -1.30 0.74
O 1.61 -0.48 0.87
H 0.49 1.81 1.90
C -1.17 1.72 -1.15
H 2.46 -2.00 2.53
H -1.54 2.45 0.87
SMILES: C=C[C@@H](OC/C=C\C(=C)C)[N+](=O)[O-]

26
C8H12O5S
C -0.71 0.91 -1.01
C 0.23 -1.01 -0.01
O -2.38 0.40 0.97
H 1.96 -0.53 1.24
C -1.24 2.73 1.07
H 1.78 1.95 -1.42
H 2.57 -2.76 1.92
O -3.04 2.10 -0.72
C 1.00 2.43 -1.99
H 1.27 3.24 -2.65
O 1.51 -4.92 1.34
H -0.38 2.29 1.56
O 0.03 -3.79 0.09
H 0.28 -1.55 -0.96
C 0.99 -3.79 0.82
C -0.27 2.03 -1.90
C 1.38 -1.37 0.88
S -2.04 1.49 0.10
H -1.22 0.14 -1.59
H 0.96 -5.65 1.00
H -1.99 3.05 1.80
H -0.96 3.56 0.43
H -1.05 2.51 -2.47
C 1.73 -2.60 1.27
H -0.72 -1.25 0.47
O 0.33 0.40 -0.25
SMILES: C=C[C@@H](OC/C=C\C(=O)O)S(C)(=O)=O